Conformers of N/C(=C/c1ccoc1)c1cnc(C(=O)C2CC2)c(NO)n1 (computed, isolated molecules, atoms numbered as in the SMILES, hydrogens last, ±0.4 kJ/mol)

conformer: shape | relative energy (kJ/mol)
1: H22-N1-C2-C3 27°; C2-C3-C4-C5 31°; N1-C2-C9-C10 -133°; N11-C12-C13-O14 177°; C12-C13-C15-C16 148°; hydrogen bond N19-H···O14 1.95 Å; hydrogen bond O20-H···N21 1.98 Å | 0.00
2: H22-N1-C2-C3 -27°; C2-C3-C4-C5 -32°; N1-C2-C9-C10 135°; N11-C12-C13-O14 -177°; C12-C13-C15-C16 148°; hydrogen bond N19-H···O14 1.95 Å; hydrogen bond O20-H···N21 1.97 Å | 0.01
3: H22-N1-C2-C3 27°; C2-C3-C4-C5 -133°; N1-C2-C9-C10 -136°; N11-C12-C13-O14 -177°; C12-C13-C15-C16 148°; hydrogen bond N19-H···O14 1.95 Å; hydrogen bond O20-H···N21 1.96 Å | 0.83
4: H22-N1-C2-C3 27°; C2-C3-C4-C5 -132°; N1-C2-C9-C10 -135°; N11-C12-C13-O14 176°; C12-C13-C15-C16 -148°; hydrogen bond N19-H···O14 1.94 Å; hydrogen bond O20-H···N21 1.98 Å | 1.49
5: H22-N1-C2-C3 152°; C2-C3-C4-C5 136°; N1-C2-C9-C10 142°; N11-C12-C13-O14 177°; C12-C13-C15-C16 -147°; hydrogen bond N19-H···O14 1.96 Å; hydrogen bond O20-H···N21 1.95 Å | 4.03